**Enthalpies of isomers, calculated (gas phase, 298.15 K)**

C14H21NO (±1.1 kJ/mol):

{"isomer": "COC[C@@H]1CC[C@H](c2ccc(N)cc2)CC1", "relative_enthalpy_kj_per_mol": 6.8}
{"isomer": "COC[C@@H]1CC[C@@H](c2ccc(N)cc2)CC1", "relative_enthalpy_kj_per_mol": 0.0}

C10H19N3O (±1 kJ/mol):

{"isomer": "C[C@H]1CN[C@H]1C(=O)NC1CCNCC1", "relative_enthalpy_kj_per_mol": 5.4}
{"isomer": "C[C@H]1CN[C@@H]1C(=O)NC1CCNCC1", "relative_enthalpy_kj_per_mol": 0.0}

C3H5NO3 (±1.4 kJ/mol):

{"isomer": "O=NOC[C@H]1CO1", "relative_enthalpy_kj_per_mol": 435.7}
{"isomer": "CC(=O)CON=O", "relative_enthalpy_kj_per_mol": 317.3}
{"isomer": "NC(=O)COC=O", "relative_enthalpy_kj_per_mol": 0.0}

C9H16 (±0.8 kJ/mol):

{"isomer": "C/C(=C/C(C)C)C1CC1", "relative_enthalpy_kj_per_mol": 2.1}
{"isomer": "C/C(=C\\C(C)C)C1CC1", "relative_enthalpy_kj_per_mol": 0.0}

C13H22F3NOS2 (±4 kJ/mol):

{"isomer": "CN[C@H]1CCS[C@H]2[C@H](OC(F)(F)F)CCCCC[C@H]2S1", "relative_enthalpy_kj_per_mol": 23.1}
{"isomer": "CC(C)(C)[C@H]1C[C@H]2CS[C@@H](S)C[C@]21[C@H](N)OC(F)(F)F", "relative_enthalpy_kj_per_mol": 0.0}

C2H7NO2Si (±1.2 kJ/mol):

{"isomer": "O=N[C@H](O)C[SiH3]", "relative_enthalpy_kj_per_mol": 377.1}
{"isomer": "O/N=C(\\O)C[SiH3]", "relative_enthalpy_kj_per_mol": 277.5}
{"isomer": "O=C(C[SiH3])NO", "relative_enthalpy_kj_per_mol": 269.0}
{"isomer": "CO[SiH2]C(N)=O", "relative_enthalpy_kj_per_mol": 39.6}
{"isomer": "N[SiH2]OCC=O", "relative_enthalpy_kj_per_mol": 0.0}

C11H11NO (±1 kJ/mol):

{"isomer": "C=C/C=C(\\C=O)c1ccc(N)cc1", "relative_enthalpy_kj_per_mol": 11.6}
{"isomer": "C=C/C=C(/C=O)c1ccc(N)cc1", "relative_enthalpy_kj_per_mol": 0.0}

C6H8O4 (±0.8 kJ/mol):

{"isomer": "COC(=O)/C=C\\OCC=O", "relative_enthalpy_kj_per_mol": 18.4}
{"isomer": "COC(=O)/C=C/OCC=O", "relative_enthalpy_kj_per_mol": 0.0}